## Computed conformers (gas phase, atoms numbered as in the SMILES, hydrogens last, ±0.4 kJ/mol)

### ON[C@@H]1C[C@H]2CCCC[C@H]2CN1

| conformer | shape | energy above the lowest (kJ/mol) |
| --- | --- | --- |
| 1 | H13-O1-N2-C3 123°; O1-N2-C3-C4 178°; N2 on C3 equatorial; C6 on C5 axial; C9 on C10 equatorial; C4 on C5 equatorial; C11 on C10 axial | 0.00 |
| 2 | H13-O1-N2-C3 102°; O1-N2-C3-C4 45°; N2 on C3 equatorial; C6 on C5 axial; C9 on C10 equatorial; C4 on C5 equatorial; C11 on C10 axial | 12.05 |
| 3 | H13-O1-N2-C3 124°; O1-N2-C3-C4 -81°; N2 on C3 equatorial; C6 on C5 axial; C9 on C10 equatorial; C4 on C5 equatorial; C11 on C10 axial | 18.85 |
| 4 | H13-O1-N2-C3 -128°; O1-N2-C3-C4 -169° | 26.55 |

### CNc1cncc2nc(OC[C@@H]3CN[C@H](Cl)SC3)ccc12

| conformer | shape | energy above the lowest (kJ/mol) |
| --- | --- | --- |
| 1 | C1-N2-C3-C4 -10°; N8-C9-O10-C11 0°; C9-O10-C11-C12 179°; O10-C11-C12-C13 -62°; C11 on C12 equatorial; Cl16 on C15 axial | 0.00 |
| 2 | C1-N2-C3-C4 11°; N8-C9-O10-C11 -1°; C9-O10-C11-C12 179°; O10-C11-C12-C13 -175°; C11 on C12 axial; Cl16 on C15 equatorial | 2.31 |
| 3 | C1-N2-C3-C4 107°; N8-C9-O10-C11 0°; C9-O10-C11-C12 -178°; O10-C11-C12-C13 62°; C11 on C12 equatorial; Cl16 on C15 axial | 8.34 |
| 4 | C1-N2-C3-C4 10°; N8-C9-O10-C11 3°; C9-O10-C11-C12 174°; O10-C11-C12-C13 53°; C11 on C12 axial; Cl16 on C15 equatorial | 10.50 |
| 5 | C1-N2-C3-C4 -11°; N8-C9-O10-C11 0°; C9-O10-C11-C12 176°; O10-C11-C12-C13 -171° | 12.28 |

### N#Cc1ccc([C@@H]2[C@H]3[C@H](CC(=O)O)[C@@H]23)cc1

| conformer | shape | energy above the lowest (kJ/mol) |
| --- | --- | --- |
| 1 | C5-C6-C7-C8 -145°; C8-C9-C10-C11 88°; C9-C10-C11-O12 8°; C10-C11-O13-H24 -179° | 0.00 |
| 2 | C5-C6-C7-C8 -59°; C8-C9-C10-C11 -156°; C9-C10-C11-O12 -2°; C10-C11-O13-H24 179° | 8.58 |
| 3 | C5-C6-C7-C8 -58°; C8-C9-C10-C11 77°; C9-C10-C11-O12 -110°; C10-C11-O13-H24 -178° | 9.77 |
| 4 | C5-C6-C7-C8 125°; C8-C9-C10-C11 -37°; C9-C10-C11-O12 -85°; C10-C11-O13-H24 -179° | 10.67 |
| 5 | C5-C6-C7-C8 -56°; C8-C9-C10-C11 -37°; C9-C10-C11-O12 0°; C10-C11-O13-H24 180° | 15.74 |

### C[C@@H]1COC[C@@H]2CCC[C@@]21C(=O)CC1CC1

| conformer | shape | energy above the lowest (kJ/mol) |
| --- | --- | --- |
| 1 | C9-C10-C11-O12 -7°; C10-C11-C13-C14 131°; C11-C13-C14-C15 -160°; C1 on C2 equatorial; C7 on C6 equatorial; C9 on C10 axial; C11 on C10 equatorial | 0.00 |
| 2 | C9-C10-C11-O12 11°; C10-C11-C13-C14 -166°; C11-C13-C14-C15 -88°; C1 on C2 equatorial; C7 on C6 equatorial; C9 on C10 axial; C11 on C10 equatorial | 2.82 |
| 3 | C9-C10-C11-O12 163°; C10-C11-C13-C14 -172°; C11-C13-C14-C15 87°; C1 on C2 equatorial; C7 on C6 equatorial; C9 on C10 axial; C11 on C10 equatorial | 7.45 |
| 4 | C9-C10-C11-O12 1°; C10-C11-C13-C14 -143°; C11-C13-C14-C15 27°; C1 on C2 equatorial; C7 on C6 equatorial; C9 on C10 axial; C11 on C10 equatorial | 8.54 |
| 5 | C9-C10-C11-O12 180°; C10-C11-C13-C14 -87°; C11-C13-C14-C15 -145°; C1 on C2 equatorial; C7 on C6 equatorial; C9 on C10 axial; C11 on C10 equatorial | 8.74 |